## Dissociation curves (computed, gas phase, molecules kept rigid in the shapes that they have in contact, zero with the same shapes far apart, ±0.1 kcal/mol)

### OCCC1CC1 and FC(F)F, O···H

distance (Å)	energy (kcal/mol)
1.80	-2.0
2.00	-4.2
2.20	-4.6
2.40	-4.4
2.60	-3.8
2.90	-3.0
3.20	-2.3
3.70	-1.5
4.20	-1.0
5.20	-0.5
6.20	-0.3
8.20	-0.1

### C#C and COC=O, H···O

distance (Å)	energy (kcal/mol)
1.79	-1.3
1.99	-3.2
2.19	-3.7
2.39	-3.5
2.59	-3.0
2.89	-2.3
3.19	-1.7
3.69	-1.0
4.19	-0.6
5.19	-0.3
6.19	-0.1
8.19	0.0

### O[C@@H](F)S and c1ccoc1, H···O

distance (Å)	energy (kcal/mol)
1.50	-1.1
1.70	-5.3
1.90	-6.2
2.10	-5.7
2.30	-4.9
2.60	-3.6
2.90	-2.6
3.40	-1.5
3.90	-0.9
4.90	-0.3
5.90	-0.2
7.90	0.0

### Br[C@@H]1COCO1 and C, C···C

distance (Å)	energy (kcal/mol)
3.24	-0.5
3.44	-1.4
3.64	-1.6
3.84	-1.5
4.04	-1.3
4.34	-1.0
4.64	-0.7
5.14	-0.4
5.64	-0.2
6.64	-0.1
7.64	0.0
9.64	0.0

### FC(F)C[SiH3] and NC=O, Si···O

distance (Å)	energy (kcal/mol)
2.73	-4.3
2.93	-5.9
3.13	-6.3
3.33	-6.1
3.53	-5.5
3.83	-4.5
4.13	-3.6
4.63	-2.4
5.13	-1.6
6.13	-0.7
7.13	-0.3
9.13	-0.1

### Oc1ccccn1 and C1CCCC1, C···C

distance (Å)	energy (kcal/mol)
3.16	-1.4
3.36	-3.3
3.56	-3.7
3.76	-3.5
3.96	-3.0
4.26	-2.3
4.56	-1.7
5.06	-1.0
5.56	-0.6
6.56	-0.2
7.56	-0.1
9.56	0.0